# Enthalpies of isomers, calculated (gas phase, 298.15 K)

## C11H15ClN6O4S (±1.4 kJ/mol)

isomer	enthalpy above the lowest of these (kJ/mol)
NC(=O)[C@H]1CS[C@H]([C@H](N)C(=O)Nc2ncn[nH]2)[C@@H](Cl)[C@H]1C(=O)O	23
NC(=O)[C@H]1CS[C@H]([C@H](N)C(=O)Nc2ncn[nH]2)[C@H](Cl)[C@@H]1C(=O)O	21
NC(=O)[C@H]1CS[C@H]([C@H](N)C(=O)Nc2ncn[nH]2)[C@H](Cl)[C@H]1C(=O)O	14
NC(=O)[C@H]1CS[C@H]([C@@H](N)C(=O)Nc2ncn[nH]2)[C@H](Cl)[C@@H]1C(=O)O	0

## C14H17BO7S (±1.4 kJ/mol)

isomer	enthalpy above the lowest of these (kJ/mol)
CO[C@H]1C[C@](C)(C(=O)O)c2c(c(C(=O)O)cc(C)c2B(O)O)S1	1
CO[C@H]1C[C@@](C)(C(=O)O)c2c(c(C(=O)O)cc(C)c2B(O)O)S1	0

## C12H16F2Si (±3 kJ/mol)

isomer	enthalpy above the lowest of these (kJ/mol)
C=CC[Si](C)(C)c1ccc(C(F)F)cc1	26
C[Si](C)(C)/C=C/c1cccc(C(F)F)c1	0

## C13H22FNO2 (±3 kJ/mol)

isomer	enthalpy above the lowest of these (kJ/mol)
ON[C@H]1CC[C@H](F)[C@H]2C[C@@]12[C@H](O)C1CCCC1	103
OCC[C@H]1C[C@H]2[C@H](CCC[C@@H]2/C=N/O)C[C@H]1F	0

## C13H25N7 (±1.3 kJ/mol)

isomer	enthalpy above the lowest of these (kJ/mol)
c1nnnn1CNC[C@H]1CCC[C@@H]2CNCNCC[C@H]21	16
c1nnnn1CNC[C@H]1CCC[C@@H]2CNCNCC[C@@H]21	15
c1nnnn1CNC[C@H]1CCC[C@H]2CNCNCC[C@H]21	10
c1nnnn1CNC[C@H]1CCC[C@H]2CNCNCC[C@@H]21	0

## C6H12O3S (±0.8 kJ/mol)

isomer	enthalpy above the lowest of these (kJ/mol)
CCCC(=O)[C@H](O)[S@](C)=O	0
CCCC(=O)[C@H](O)[S@@](C)=O	0

## C14H25ClF3N3Si (±1.3 kJ/mol)

isomer	enthalpy above the lowest of these (kJ/mol)
CC(C)(C)[C@H](F)[C@@](C)(C[Si](C)(C)C)C(F)(F)c1nnc(Cl)[nH]1	2
CC(C)(C)[C@H](F)[C@](C)(C[Si](C)(C)C)C(F)(F)c1nnc(Cl)[nH]1	0

## C15H14O2 (±3 kJ/mol)

isomer	enthalpy above the lowest of these (kJ/mol)
C=C(CO/C=C\c1ccccc1)c1ccco1	266
COC(=O)c1cccc2ccc(C3CC3)cc12	103
Cc1ccc(CC(=O)Oc2ccccc2)cc1	43
CCc1cccc(C(=O)O)c1-c1ccccc1	0